# Conformers, computed (isolated molecules, atoms numbered as in the SMILES, hydrogens last, ±0.004 eV)

## C1C[C@@H]2CCS[C@@H]2[C@H](Cc2nnn[nH]2)C1

| conformer | shape | energy above the lowest (eV) |
| --- | --- | --- |
| 1 | C7-C8-C9-C10 54°; C8-C9-C10-N11 97°; C4 on C3 equatorial; S6 on C7 axial; C9 on C8 equatorial | 0.000 |
| 2 | C7-C8-C9-C10 171°; C8-C9-C10-N11 -62°; C4 on C3 equatorial; S6 on C7 axial; C9 on C8 equatorial | 0.125 |
| 3 | C7-C8-C9-C10 -104°; C8-C9-C10-N11 -114°; C4 on C3 equatorial; S6 on C7 axial; C9 on C8 equatorial | 0.154 |
| 4 | C7-C8-C9-C10 167°; C8-C9-C10-N11 90°; C4 on C3 equatorial; S6 on C7 axial; C9 on C8 equatorial | 0.173 |
| 5 | C7-C8-C9-C10 70°; C8-C9-C10-N11 -76°; C4 on C3 equatorial; S6 on C7 axial; C9 on C8 equatorial | 0.201 |

## C1C[C@@H]2CCS[C@H]2[C@@H](Cc2nnn[nH]2)C1

| conformer | shape | energy above the lowest (eV) |
| --- | --- | --- |
| 1 | C7-C8-C9-C10 -105°; C8-C9-C10-N11 -105°; C4 on C3 equatorial; S6 on C7 equatorial; C9 on C8 axial | 0.000 |
| 2 | C7-C8-C9-C10 50°; C8-C9-C10-N11 90°; C4 on C3 equatorial; S6 on C7 equatorial; C9 on C8 axial | 0.013 |
| 3 | C7-C8-C9-C10 -170°; C8-C9-C10-N11 -97°; C4 on C3 equatorial; S6 on C7 equatorial; C9 on C8 axial | 0.036 |
| 4 | C7-C8-C9-C10 -172°; C8-C9-C10-N11 31°; C4 on C3 equatorial; S6 on C7 equatorial; C9 on C8 axial | 0.076 |
| 5 | C7-C8-C9-C10 -48°; C8-C9-C10-N11 107°; C4 on C3 equatorial; S6 on C7 equatorial; C9 on C8 axial | 0.109 |